# Reaction energies (computed, isolated molecules, 298.15 K, ±0.6 kcal/mol)

| reaction | type | ΔH (kcal/mol) | Gibbs energy of reaction (kcal/mol) |
| --- | --- | --- | --- |
| CS(=O)C1CC(=O)N1 + O (water) → CSC1CC(=O)N1 + OO (hydrogen peroxide) | reverse of the oxidation of the sulfur atom with hydrogen peroxide | 50.5 | 49.1 |
| O=C1CC(SCCl)N1 + Cl (hydrogen chloride) → CSC1CC(=O)N1 + ClCl (chlorine) | reverse of the chlorination of a saturated carbon | 27.0 | 26.3 |
| CSC1(Cl)CC(=O)N1 + Cl (hydrogen chloride) → CSC1CC(=O)N1 + ClCl (chlorine) | reverse of the chlorination of a saturated carbon | 29.4 | 28.7 |
| CC(F)[Si](C)(C)C + CF (fluoromethane) → C[Si](C)(C)C(F)CF + C (methane) | reverse of the exchange of groups with methane | -5.3 | -3.8 |
| CCF + C[Si](C)(C)CF → C[Si](C)(C)C(F)CF + C (methane) | reverse of the exchange of groups with methane | -4.9 | -2.4 |
| C[Si](C)(C)C(F)C(F)Cl + Cl (hydrogen chloride) → C[Si](C)(C)C(F)CF + ClCl (chlorine) | reverse of the chlorination of a saturated carbon | 29.9 | 28.8 |
| C[Si](C)(CCl)C(F)CF + Cl (hydrogen chloride) → C[Si](C)(C)C(F)CF + ClCl (chlorine) | reverse of the chlorination of a saturated carbon | 25.9 | 25.2 |
| NCCC(=O)CCl + [H][H] (hydrogen) → NCCC(O)CCl | reverse of the loss of hydrogen from the alcohol | -19.0 | -9.4 |
| CC(O)CCN + CCl (chloromethane) → NCCC(O)CCl + C (methane) | reverse of the exchange of groups with methane | -4.8 | -3.5 |
| CCC(O)CCl + CN (methylamine) → NCCC(O)CCl + C (methane) | reverse of the exchange of groups with methane | -6.9 | -4.3 |
| NCCC(O)(Cl)CCl + Cl (hydrogen chloride) → NCCC(O)CCl + ClCl (chlorine) | reverse of the chlorination of a saturated carbon | 35.5 | 34.4 |